Bond lengths and angles of C=C(c1cccc(S[C@@H]2C[C@H]3NCC[C@]3(C)S2)c1)[N+](=O)[O-] (computed, gas phase, atoms numbered as in the SMILES, hydrogens last)

bond	length (Å)
C1=C2	1.330
C2-C3	1.472
C3:C4	1.394
C4:C5	1.391
C5:C6	1.389
C6:C7	1.397
C7-S8	1.768
S8-C9	1.825
C9-C10	1.551
C10-C11	1.509
C11-N12	1.451
N12-C13	1.489
C13-C14	1.558
C14-C15	1.526
C15-C16	1.526
C15-S17	1.814
C7:C18	1.391
C2-N19	1.484
N19=O20	1.219
N19-O21	1.225
C18:C3	1.396
S17-C9	1.849
C15-C11	1.525

angle	value (degrees)
C1-C2-C3	126.7
C1-C2-N19	117.0
C3-C2-N19	116.2
C2-C3-C4	119.7
C2-C3-C18	120.7
C4-C3-C18	119.5
C3-C4-C5	120.2
C4-C5-C6	120.2
C5-C6-C7	120.0
C6-C7-S8	120.3
C6-C7-C18	119.8
S8-C7-C18	120.0
C7-S8-C9	100.8
S8-C9-C10	115.6